Calculated positions (Å), relaxed molecules. Atoms in the order of the SMILES, hydrogens last

CC(=O)NCC(=S)OCC(F)F

Bonds of each atom but hydrogen, with their lengths:
C1: C2 1.507, H13 1.087, H14 1.088, H15 1.088
C2: C1 1.507, O3 1.220, N4 1.358
O3: C2 1.220
N4: C2 1.358, C5 1.435, H16 1.006
C5: N4 1.435, C6 1.504, H17 1.093, H18 1.092
C6: C5 1.504, S7 1.627, O8 1.332
S7: C6 1.627
O8: C6 1.332, C9 1.424
C9: O8 1.424, C10 1.505, H19 1.089, H20 1.089
C10: C9 1.505, F11 1.356, F12 1.351, H21 1.089
F11: C10 1.356
F12: C10 1.351

Double bonds: C2=O3, C6=S7

atom x y z
C1 0.996 4.100 -0.536
C2 -0.013 2.998 -0.343
O3 -1.192 3.219 -0.123
N4 0.470 1.733 -0.443
C5 -0.399 0.615 -0.212
C6 0.360 -0.658 0.043
S7 1.978 -0.833 0.044
O8 -0.520 -1.634 0.259
C9 -0.020 -2.947 0.491
C10 -1.230 -3.830 0.639
F11 -0.800 -5.070 0.978
F12 -1.882 -3.928 -0.540
H13 2.011 3.731 -0.660
H14 0.714 4.678 -1.413
H15 0.951 4.762 0.326
H16 1.455 1.550 -0.532
H17 -1.063 0.436 -1.062
H18 -1.047 0.812 0.644
H19 0.580 -2.969 1.400
H20 0.586 -3.281 -0.350
H21 -1.935 -3.482 1.392

CC(=O)C[C@@H]1C[C@H]1S(C)(=O)=O

Bonds of each atom but hydrogen, with their lengths:
C1: C2 1.506, H12 1.084, H13 1.090, H14 1.090
C2: C1 1.506, O3 1.212, C4 1.515
O3: C2 1.212
C4: C2 1.515, C5 1.500, H15 1.093, H16 1.095
C5: C4 1.500, C6 1.497, C7 1.500, H17 1.081
C6: C5 1.497, C7 1.506, H18 1.078, H19 1.080
C7: C5 1.500, C6 1.506, S8 1.752, H20 1.082
S8: C7 1.752, C9 1.763, O10 1.433, O11 1.436
C9: S8 1.763, H21 1.087, H22 1.086, H23 1.086
O10: S8 1.433
O11: S8 1.436

Double bonds: C2=O3, S8=O10, S8=O11

atom x y z
C1 -1.085 -3.250 0.199
C2 -0.581 -1.854 0.455
O3 0.471 -1.645 1.019
C4 -1.459 -0.721 -0.037
C5 -0.868 0.635 0.213
C6 -1.207 1.790 -0.677
C7 0.157 1.155 -0.751
S8 1.499 2.093 -0.127
C9 2.600 0.866 0.498
O10 2.137 2.753 -1.228
O11 1.007 2.861 0.982
H12 -0.414 -3.975 0.646
H13 -2.089 -3.369 0.606
H14 -1.152 -3.424 -0.875
H15 -2.434 -0.816 0.448
H16 -1.646 -0.872 -1.105
H17 -0.684 0.888 1.248
H18 -1.858 1.623 -1.520
H19 -1.260 2.767 -0.219
H20 0.415 0.568 -1.623
H21 3.426 1.409 0.950
H22 2.075 0.257 1.228
H23 2.952 0.260 -0.331

CS(=O)(=O)/C=C(\c1ccco1)C1CC1

Bonds of each atom but hydrogen, with their lengths:
C1: S2 1.766, H15 1.088, H16 1.083, H17 1.087
S2: C1 1.766, O3 1.436, O4 1.432, C5 1.760
O3: S2 1.436
O4: S2 1.432
C5: S2 1.760, C6 1.346, H18 1.080
C6: C5 1.346, C7 1.452, C12 1.488
C7: C6 1.452, C8 1.365, O11 1.362
C8: C7 1.365, C9 1.425, H19 1.076
C9: C8 1.425, C10 1.357, H20 1.075
C10: C9 1.357, O11 1.355, H21 1.074
O11: C7 1.362, C10 1.355
C12: C6 1.488, C13 1.499, C14 1.512, H22 1.082
C13: C12 1.499, C14 1.500, H23 1.079, H24 1.078
C14: C12 1.512, C13 1.500, H25 1.080, H26 1.081

Double bonds: S2=O3, S2=O4, C5=C6
Aromatic bonds: C7:C8, C7:O11, C8:C9, C9:C10, C10:O11

C5=C6 Z: S2 and C7 on the same side

atom x y z
C1 2.275 0.638 -2.358
S2 0.512 0.737 -2.351
O3 0.061 0.349 -3.658
O4 0.130 2.009 -1.815
C5 -0.032 -0.557 -1.289
C6 -0.215 -0.526 0.044
C7 0.257 0.509 0.947
C8 -0.217 0.920 2.159
C9 0.638 1.976 2.590
C10 1.578 2.113 1.621
O11 1.367 1.226 0.619
C12 -0.973 -1.609 0.727
C13 -1.945 -2.489 0.000
C14 -2.461 -1.429 0.927
H15 2.606 1.380 -3.082
H16 2.647 0.864 -1.366
H17 2.564 -0.358 -2.682
H18 -0.364 -1.410 -1.863
H19 -1.086 0.530 2.659
H20 0.566 2.554 3.493
H21 2.426 2.761 1.502
H22 -0.449 -2.057 1.561
H23 -2.004 -3.517 0.322
H24 -2.093 -2.335 -1.057
H25 -2.882 -1.728 1.875
H26 -2.907 -0.555 0.474

O=[N+]([O-])c1ccc(CO[SiH2]c2ccco2)cc1

Bonds of each atom but hydrogen, with their lengths:
O1: N2 1.222
N2: O1 1.222, O3 1.223, C4 1.468
O3: N2 1.223
C4: N2 1.468, C5 1.383, C17 1.389
C5: C4 1.383, C6 1.390, H18 1.079
C6: C5 1.390, C7 1.391, H19 1.081
C7: C6 1.391, C8 1.507, C16 1.397
C8: C7 1.507, O9 1.418, H20 1.090, H21 1.093
O9: C8 1.418, Si10 1.643
Si10: O9 1.643, C11 1.850, H22 1.467, H23 1.477
C11: Si10 1.850, C12 1.366, O15 1.377
C12: C11 1.366, C13 1.427, H24 1.077
C13: C12 1.427, C14 1.357, H25 1.075
C14: C13 1.357, O15 1.353, H26 1.076
O15: C11 1.377, C14 1.353
C16: C7 1.397, C17 1.384, H27 1.081
C17: C4 1.389, C16 1.384, H28 1.079

Double bond: O1=N2
Aromatic bonds: C4:C5, C4:C17, C5:C6, C6:C7, C7:C16, C11:C12, C11:O15, C12:C13, C13:C14, C14:O15, C16:C17

atom x y z
O1 -2.771 1.397 3.115
N2 -2.166 1.896 2.178
O3 -1.795 3.060 2.130
C4 -1.853 1.034 1.032
C5 -2.261 -0.287 1.060
C6 -1.920 -1.104 -0.012
C7 -1.196 -0.600 -1.088
C8 -0.777 -1.499 -2.223
O9 0.598 -1.354 -2.539
Si10 1.816 -1.750 -1.510
C11 2.067 -0.522 -0.149
C12 2.857 0.588 -0.055
C13 2.575 1.205 1.201
C14 1.633 0.425 1.788
O15 1.312 -0.625 0.998
C16 -0.816 0.744 -1.093
C17 -1.136 1.571 -0.030
H18 -2.809 -0.662 1.910
H19 -2.203 -2.147 0.002
H20 -1.331 -1.250 -3.128
H21 -0.999 -2.538 -1.967
H22 3.031 -1.749 -2.332
H23 1.527 -3.066 -0.906
H24 3.558 0.922 -0.801
H25 3.010 2.098 1.612
H26 1.120 0.478 2.732
H27 -0.239 1.131 -1.921
H28 -0.837 2.607 -0.003

CP(C)C[C@@H](N)O

Bonds of each atom but hydrogen, with their lengths:
C1: P2 1.836, H8 1.090, H9 1.090, H10 1.088
P2: C1 1.836, C3 1.833, C4 1.851
C3: P2 1.833, H11 1.088, H12 1.089, H13 1.091
C4: P2 1.851, C5 1.524, H14 1.090, H15 1.092
C5: C4 1.524, N6 1.445, O7 1.422, H16 1.089
N6: C5 1.445, H17 1.011, H18 1.014
O7: C5 1.422, H19 0.964

C5 [C@@H]: H16, N6, O7 clockwise seen from C4

atom x y z
C1 -1.132 1.191 1.185
P2 -0.525 0.732 -0.486
C3 0.384 2.268 -0.904
C4 0.907 -0.356 -0.046
C5 0.577 -1.839 -0.167
N6 -0.483 -2.202 0.745
O7 0.324 -2.188 -1.522
H8 -1.919 1.939 1.092
H9 -0.326 1.594 1.799
H10 -1.546 0.318 1.685
H11 0.912 2.138 -1.846
H12 -0.327 3.084 -1.023
H13 1.101 2.535 -0.126
H14 1.709 -0.134 -0.750
H15 1.260 -0.130 0.962
H16 1.452 -2.429 0.103
H17 -0.664 -3.194 0.667
H18 -1.342 -1.733 0.479
H19 -0.361 -1.592 -1.846

FC(F)(F)[C@@H]1C=CC2=CC=C[C@@H]21

Bonds of each atom but hydrogen, with their lengths:
F1: C2 1.333
C2: F1 1.333, F3 1.340, F4 1.339, C5 1.511
F3: C2 1.340
F4: C2 1.339
C5: C2 1.511, C6 1.519, C12 1.548, H13 1.090
C6: C5 1.519, C7 1.346, H14 1.080
C7: C6 1.346, C8 1.448, H15 1.081
C8: C7 1.448, C9 1.351, C12 1.503
C9: C8 1.351, C10 1.466, H16 1.079
C10: C9 1.466, C11 1.353, H17 1.079
C11: C10 1.353, C12 1.499, H18 1.078
C12: C5 1.548, C8 1.503, C11 1.499, H19 1.097

Double bonds: C6=C7, C8=C9, C10=C11

atom x y z
F1 0.753 0.829 -1.773
C2 1.375 1.296 -0.690
F3 2.681 1.377 -0.981
F4 0.942 2.547 -0.487
C5 1.146 0.434 0.530
C6 1.674 -0.974 0.317
C7 0.680 -1.853 0.092
C8 -0.590 -1.160 0.162
C9 -1.802 -1.177 -0.434
C10 -2.391 0.157 -0.283
C11 -1.536 0.985 0.360
C12 -0.355 0.177 0.806
H13 1.649 0.949 1.349
H14 2.730 -1.199 0.306
H15 0.817 -2.897 -0.152
H16 -2.235 -1.981 -1.008
H17 -3.368 0.433 -0.647
H18 -1.727 2.008 0.640
H19 -0.446 0.050 1.892

N#CCCCCC1CC1

Bonds of each atom but hydrogen, with their lengths:
N1: C2 1.156
C2: N1 1.156, C3 1.464
C3: C2 1.464, C4 1.530, H10 1.089, H11 1.091
C4: C3 1.530, C5 1.521, H12 1.091, H13 1.092
C5: C4 1.521, C6 1.523, H14 1.093, H15 1.095
C6: C5 1.523, C7 1.505, H16 1.094, H17 1.094
C7: C6 1.505, C8 1.500, C9 1.501, H18 1.083
C8: C7 1.500, C9 1.507, H19 1.080, H20 1.078
C9: C7 1.501, C8 1.507, H21 1.078, H22 1.080

Triple bond: N1#C2

atom x y z
N1 1.799 1.552 -3.315
C2 2.231 1.399 -2.254
C3 2.747 1.212 -0.897
C4 1.622 1.143 0.138
C5 0.689 -0.039 -0.078
C6 -0.433 -0.089 0.950
C7 -1.351 -1.264 0.743
C8 -2.781 -1.180 1.189
C9 -2.445 -1.160 -0.280
H10 3.426 2.035 -0.679
H11 3.334 0.293 -0.882
H12 2.079 1.079 1.127
H13 1.053 2.074 0.108
H14 0.256 0.011 -1.080
H15 1.266 -0.968 -0.033
H16 -0.009 -0.122 1.958
H17 -1.020 0.832 0.889
H18 -0.881 -2.235 0.837
H19 -3.106 -0.254 1.639
H20 -3.246 -2.067 1.588
H21 -2.688 -2.032 -0.866
H22 -2.543 -0.220 -0.803

C[Si](C)(C)C[C@@H](S)N=O

Bonds of each atom but hydrogen, with their lengths:
C1: Si2 1.866, H10 1.089, H11 1.092, H12 1.091
Si2: C1 1.866, C3 1.867, C4 1.866, C5 1.894
C3: Si2 1.867, H13 1.091, H14 1.091, H15 1.091
C4: Si2 1.866, H16 1.091, H17 1.091, H18 1.092
C5: Si2 1.894, C6 1.517, H19 1.094, H20 1.094
C6: C5 1.517, S7 1.805, N8 1.500, H21 1.090
S7: C6 1.805, H22 1.339
N8: C6 1.500, O9 1.206
O9: N8 1.206

Double bond: N8=O9

C6 [C@@H]: H21, S7, N8 clockwise seen from C5

atom x y z
C1 -0.815 -0.844 1.901
Si2 -0.863 -0.059 0.209
C3 -2.424 -0.586 -0.669
C4 -0.794 1.800 0.352
C5 0.578 -0.652 -0.868
C6 1.911 0.046 -0.673
S7 2.592 -0.322 0.958
N8 2.889 -0.524 -1.657
O9 3.463 0.328 -2.289
H10 0.039 -0.502 2.483
H11 -0.761 -1.932 1.829
H12 -1.723 -0.595 2.453
H13 -3.307 -0.314 -0.088
H14 -2.510 -0.113 -1.648
H15 -2.446 -1.667 -0.818
H16 -1.646 2.171 0.924
H17 -0.818 2.280 -0.627
H18 0.113 2.122 0.868
H19 0.717 -1.730 -0.740
H20 0.279 -0.502 -1.910
H21 1.856 1.123 -0.834
H22 3.665 0.471 0.842